# Computed reaction thermochemistry (isolated molecules, 298.15 K, ±3 kJ/mol)

reaction: ΔH (kJ/mol), Gibbs energy of reaction (kJ/mol)
C[Si](C)(C)NC(=O)NC(=O)O + methylamine (CN) -> CNC(=O)NC(=O)N[Si](C)(C)C + water (O): -24.7, -23.2
C[Si](C)(C)NC(=O)NC(=O)O + chlorine (ClCl) -> C[Si](C)(CCl)NC(=O)NC(=O)O + hydrogen chloride (Cl): -106.5, -104.1
Cc1cccc2nc3c(c(S(N)(=O)=O)c12)CC(F)S3 + hydrogen peroxide (OO) -> Cc1cccc2nc3c(c(S(N)(=O)=O)c12)CC(F)S3=O + water (O): -169.6, -164.6
Cc1cccc2nc3c(c(S(N)(=O)=O)c12)CC(F)S3 + chlorine (ClCl) -> Cc1cccc2nc3c(c(S(N)(=O)=O)c12)C(Cl)C(F)S3 + hydrogen chloride (Cl): -107.2, -105.9
C#CCCC(=O)OC(C)C + methane (C) -> acetylene (C#C) + CCCC(=O)OC(C)C: 28.7, 30.5
C#CCCC(=O)OC(C)C + water (O) -> C#CCCC(=O)O + 2-propanol (CC(C)O): 19.3, 12.5